Enthalpies of isomers of C4H5N3O3 (computed, gas phase, 298.15 K, ±0.8 kJ/mol)

isomer: relative enthalpy (kJ/mol)
N#CC/C(C[N+](=O)[O-])=N\O: 0
N#CC/C(C[N+](=O)[O-])=N/O: 5